**Conformers, computed (isolated molecules, atoms numbered as in the SMILES, hydrogens last, ±0.004 eV)**

NC(=O)[C@@H](O)C(=O)CC1CCC1:

conformer  shape                                                                                                                                                       energy above the lowest (eV)
1          H13-N1-C2-O3 -173°; N1-C2-C4-O5 -10°; C2-C4-O5-H16 120°; C2-C4-C6-O7 -117°; C4-C6-C8-C9 -171°; hydrogen bond O5-H···O7 1.92 Å                               0.000
2          H13-N1-C2-O3 -171°; N1-C2-C4-O5 -15°; C2-C4-O5-H16 127°; C2-C4-C6-O7 -126°; C4-C6-C8-C9 -102°; hydrogen bond O5-H···O7 1.92 Å                               0.020
3          H13-N1-C2-O3 -168°; N1-C2-C4-O5 -179°; C2-C4-O5-H16 -4°; C2-C4-C6-O7 64°; C4-C6-C8-C9 176°; hydrogen bond N1-H···O7 2.12 Å; hydrogen bond O5-H···O3 1.94 Å  0.022
4          H13-N1-C2-O3 -8°; N1-C2-C4-O5 -179°; C2-C4-O5-H16 -4°; C2-C4-C6-O7 62°; C4-C6-C8-C9 -177°; hydrogen bond N1-H···O7 2.11 Å; hydrogen bond O5-H···O3 1.93 Å   0.025

NC(=O)[C@@H](O)C(=O)C[N+](=O)[O-]:

conformer  shape                                                                                                                                                      energy above the lowest (eV)
1          H12-N1-C2-O3 -169°; N1-C2-C4-O5 -175°; C2-C4-O5-H15 -5°; C2-C4-C6-O7 66°; C4-C6-C8-N9 64°; hydrogen bond N1-H···O7 2.20 Å; hydrogen bond O5-H···O3 1.93 Å  0.000
2          H12-N1-C2-O3 -6°; N1-C2-C4-O5 -177°; C2-C4-O5-H15 -6°; C2-C4-C6-O7 62°; C4-C6-C8-N9 -180°; hydrogen bond N1-H···O7 2.17 Å; hydrogen bond O5-H···O3 1.93 Å  0.006
3          H12-N1-C2-O3 -177°; N1-C2-C4-O5 -4°; C2-C4-O5-H15 126°; C2-C4-C6-O7 -127°; C4-C6-C8-N9 171°; hydrogen bond O5-H···O7 1.97 Å                                0.018
4          H12-N1-C2-O3 179°; N1-C2-C4-O5 -8°; C2-C4-O5-H15 134°; C2-C4-C6-O7 -138°; C4-C6-C8-N9 -89°; hydrogen bond O5-H···O7 2.00 Å                                 0.048

NC(=O)CC(=O)[C@@H](O)CO:

conformer  shape                                                                                                                                                      energy above the lowest (eV)
1          H11-N1-C2-O3 4°; N1-C2-C4-C5 158°; C2-C4-C5-O6 115°; C4-C5-C7-O8 0°; C5-C7-O8-H16 106°; hydrogen bond O8-H···O10 2.04 Å; hydrogen bond O10-H···O3 1.90 Å   0.000
2          H11-N1-C2-O3 -7°; N1-C2-C4-C5 -35°; C2-C4-C5-O6 30°; C4-C5-C7-O8 -174°; C5-C7-O8-H16 -10°; hydrogen bond N1-H···O6 2.01 Å; hydrogen bond O8-H···O6 1.99 Å  0.001
3          H11-N1-C2-O3 -171°; N1-C2-C4-C5 -103°; C2-C4-C5-O6 111°; C4-C5-C7-O8 -10°; C5-C7-O8-H16 54°; hydrogen bond O8-H···O3 1.83 Å                                0.024
4          H11-N1-C2-O3 -176°; N1-C2-C4-C5 -121°; C2-C4-C5-O6 122°; C4-C5-C7-O8 -170°; C5-C7-O8-H16 -13°; hydrogen bond O8-H···O6 1.99 Å                              0.038
5          H11-N1-C2-O3 -174°; N1-C2-C4-C5 167°; C2-C4-C5-O6 134°; C4-C5-C7-O8 -163°; C5-C7-O8-H16 -16°; hydrogen bond O8-H···O6 2.00 Å                               0.063